Conformers of CC(C)CC(=O)/C=C\c1ccccc1, calculated (gas phase, atoms numbered as in the SMILES, hydrogens last, ±0.4 kJ/mol)

conformer	shape	relative energy (kJ/mol)
1	C1-C2-C4-C5 -174°; C2-C4-C5-O6 62°; C4-C5-C7-C8 -44°; C7-C8-C9-C10 142°	0.0
2	C1-C2-C4-C5 -64°; C2-C4-C5-O6 -63°; C4-C5-C7-C8 41°; C7-C8-C9-C10 41°	0.1
3	C1-C2-C4-C5 -177°; C2-C4-C5-O6 -121°; C4-C5-C7-C8 41°; C7-C8-C9-C10 49°	0.7
4	C1-C2-C4-C5 -59°; C2-C4-C5-O6 111°; C4-C5-C7-C8 165°; C7-C8-C9-C10 9°	2.3